Proton affinities, calculated (isolated molecules, 298.15 K, from a machine-learned potential, ±0.6 kcal/mol)

C=CCCC(C=C)c1ccc(N)cc1:

ion formed	atom	proton affinity (kcal/mol)
C=CCCC(C=C)c1ccc([NH3+])cc1	N	213.1

C=CC=C(C(=O)CC#N)c1ccc(N)cc1:

ion formed	atom	proton affinity (kcal/mol)
C=CC=C(C(=O)CC#N)c1ccc([NH3+])cc1	N	209.4
C=CC=C(C(=[OH+])CC#N)c1ccc(N)cc1	O	208.7
C=CC=C(C(=O)CC#[NH+])c1ccc(N)cc1	N	198.3

CBC(N)=O:

ion formed	atom	proton affinity (kcal/mol)
CBC(N)=[OH+]	O	208.8

C=CC(Br)OCC=Cc1ccccc1:

ion formed	atom	proton affinity (kcal/mol)
C=CC(Br)[OH+]CC=Cc1ccccc1	O	192.9

CCCCC(Br)SC:

ion formed	atom	proton affinity (kcal/mol)
CCCCC(Br)[SH+]C	S	196.8

COc1ccc(CCCC=O)cc1:

ion formed	atom	proton affinity (kcal/mol)
COc1ccc(CCCC=[OH+])cc1	O	203.9
C[OH+]c1ccc(CCCC=O)cc1	O	192.3